## Electron affinities of radicals, calculated (isolated molecules, 298.15 K, from a machine-learned potential, ±0.5 kcal/mol)

| radical | anion | electron affinity (kcal/mol) |
| --- | --- | --- |
| [CH2]C(=O)c1ccc(S(C)(=O)=O)cn1 | [CH2-]C(=O)c1ccc(S(C)(=O)=O)cn1 | 57.4 |
| [CH2]S(=O)(=O)c1ccc(C(C)=O)nc1 | [CH2-]S(=O)(=O)c1ccc(C(C)=O)nc1 | 65.1 |
| [CH2]C(=O)NOC(=O)CC(=O)O | [CH2-]C(=O)NOC(=O)CC(=O)O | 69.6 |
| CC(=O)[N]OC(=O)CC(=O)O | CC(=O)[N-]OC(=O)CC(=O)O | 91.1 |
| CC(=O)NOC(=O)[CH]C(=O)O | CC(=O)NOC(=O)[CH-]C(=O)O | 82.6 |
| CC(=O)NOC(=O)CC([O])=O | CC(=O)NOC(=O)CC(=O)[O-] | 99.9 |
| CC(C)C1CC1C[O] | CC(C)C1CC1C[O-] | 44.5 |
| CC([NH])(O)c1ccccc1 | CC([NH-])(O)c1ccccc1 | 39.5 |
| CC(N)([O])c1ccccc1 | CC(N)([O-])c1ccccc1 | 55.4 |
| O=C(O)[CH]CC(=O)S | O=C(O)[CH-]CC(=O)S | 59.2 |
| O=C(S)[CH]CC(=O)O | O=C(S)[CH-]CC(=O)O | 67.5 |
| O=C(O)CCC(=O)[S] | O=C(O)CCC(=O)[S-] | 82.8 |
| CCc1cccc(S(=O)(=O)[N]CCO)c1 | CCc1cccc(S(=O)(=O)[N-]CCO)c1 | 77.9 |
| CC(C)(C)C=C=CCB([O])O | CC(C)(C)C=C=CCB([O-])O | 68.3 |